# Geometry, computed (isolated molecules, Å, at the energy minimum)

## C#C[C@@H]1CCCOCC1, C8H12O

21
C#C[C@@H]1CCCOCC1 C8H12O
C 1.968 -0.296 2.999
C 1.277 -0.378 2.014
C 0.448 -0.439 0.808
C 1.294 -0.013 -0.406
C 0.645 -0.258 -1.762
C -0.776 0.260 -1.901
O -1.667 -0.523 -1.124
C -1.989 0.016 0.142
C -0.790 0.457 0.977
H 2.575 -0.235 3.868
H 0.121 -1.473 0.669
H 1.520 1.050 -0.287
H 2.248 -0.539 -0.369
H 1.266 0.200 -2.536
H 0.615 -1.329 -1.970
H -0.848 1.318 -1.628
H -1.102 0.164 -2.936
H -2.519 -0.786 0.654
H -2.680 0.858 0.029
H -1.104 0.462 2.021
H -0.502 1.483 0.738

Rotational constants (GHz): 3.055, 1.169, 0.912

## C#C[C@@H]1CCCSC1, C7H10S

18
C#C[C@@H]1CCCSC1 C7H10S
C 2.379 2.244 0.952
C 1.659 1.291 0.787
C 0.753 0.162 0.572
C 0.484 -0.028 -0.926
C -0.414 -1.224 -1.220
C -1.780 -1.095 -0.565
S -1.670 -1.017 1.236
C -0.547 0.388 1.350
H 3.020 3.077 1.099
H 1.226 -0.745 0.959
H 1.437 -0.138 -1.444
H 0.019 0.886 -1.309
H 0.065 -2.140 -0.869
H -0.544 -1.316 -2.300
H -2.297 -0.204 -0.927
H -2.407 -1.958 -0.785
H -1.042 1.288 0.981
H -0.339 0.529 2.409

Rotational constants (GHz): 3.323, 1.188, 0.929